# Enthalpies of isomers (calculated, gas phase, 298.15 K, ±0.9 kJ/mol)

## C12H17NO

isomer,ΔH relative to the lowest isomer listed (kJ/mol)
CO/C=C/N(C)Cc1ccc(C)cc1,0.0
CO/C=C\N(C)Cc1ccc(C)cc1,4.0

## C6H13NOS

isomer,ΔH relative to the lowest isomer listed (kJ/mol)
CO[C@H]1[C@H](N)CC[C@@H]1S,1.5
CO[C@@H]1[C@H](N)CC[C@@H]1S,2.2
CO[C@@H]1[C@H](N)CC[C@H]1S,0.7
CO[C@@H]1[C@@H](N)CC[C@@H]1S,0.0

## C7H10O3

isomer,ΔH relative to the lowest isomer listed (kJ/mol)
C=CC[C@@H]1O[C@@H]1CC(=O)O,5.2
C=CC[C@@H]1O[C@H]1CC(=O)O,0.0

## C13H14N2OS

isomer,ΔH relative to the lowest isomer listed (kJ/mol)
C#Cc1cc(NO)ccc1/N=C/[C@@H]1CCCS1,0.0
C#Cc1cc(NO)ccc1/N=C\[C@@H]1CCCS1,7.4